# Isomers, computed (gas phase, 298.15 K)

## C6H8O4 (±0.8 kJ/mol)

isomer,enthalpy above the lowest of these (kJ/mol)
COC(=O)CO/C=C\C=O,12
COC(=O)CO/C=C/C=O,0

## C8H12O4 (±0.9 kJ/mol)

isomer,enthalpy above the lowest of these (kJ/mol)
COC(=O)[C@@H]1CC[C@@H]1OC(C)=O,4
COC(=O)[C@@H]1CC[C@H]1OC(C)=O,0

## C10H16FNOS (±3 kJ/mol)

isomer,enthalpy above the lowest of these (kJ/mol)
CC(=O)N[C@@H]1CCS[C@H]2[C@H](C)C[C@@]12F,45
O=C(N[C@@H]1CC[C@H](F)C1)[C@@H]1CCCS1,0

## C11H18O2 (±1 kJ/mol)

isomer,enthalpy above the lowest of these (kJ/mol)
CC(C)(C)/C=C\[C@@H]1C[C@@H]1CC(=O)O,15
CC(C)(C)/C=C\[C@@H]1C[C@H]1CC(=O)O,14
CC(C)(C)/C=C/[C@@H]1C[C@@H]1CC(=O)O,1
CC(C)(C)/C=C/[C@@H]1C[C@H]1CC(=O)O,0

## C7H10N2O2S (±0.9 kJ/mol)

isomer,enthalpy above the lowest of these (kJ/mol)
NC#CCS[C@@H]1CC[C@@H]1[N+](=O)[O-],12
NC#CCS[C@@H]1CC[C@H]1[N+](=O)[O-],0

## C21H34N2 (±1.4 kJ/mol)

isomer,enthalpy above the lowest of these (kJ/mol)
C=Cc1cnccc1C(C)(C)CNC[C@@H]1CCC[C@@H](C(C)C)C1,1
C=Cc1cnccc1C(C)(C)CNC[C@@H]1CCC[C@H](C(C)C)C1,0

## C4H6ClNO2 (±0.8 kJ/mol)

isomer,enthalpy above the lowest of these (kJ/mol)
O/N=C\[C@@H]1CO[C@H]1Cl,3
O/N=C/[C@@H]1CO[C@H]1Cl,2
O/N=C/[C@@H]1CO[C@@H]1Cl,1
O/N=C\[C@@H]1CO[C@@H]1Cl,0

## C12H14OS (±1 kJ/mol)

isomer,enthalpy above the lowest of these (kJ/mol)
C=CC[C@@H]1CC[C@H](c2cccs2)C1=O,2
C=CC[C@@H]1CC[C@@H](c2cccs2)C1=O,0